## Bonds broken and formed (calculated, gas phase, 298.15 K, bond dissociation enthalpies in kJ/mol, from a machine-learned potential, ±2 kJ/mol)

OC1CCCC(F)O1 + ClCl -> OC1(Cl)CCCC(F)O1 + Cl: ΔH -140.0 kJ/mol
  broken: C-H in OC1CCCC(F)O1 397.9, Cl-Cl in ClCl 242.0
  formed: C-Cl in OC1(Cl)CCCC(F)O1 348.8, H-Cl in Cl 431.1

OC1CCCC(c2ccccc2)O1 + BrBr -> Brc1ccccc1 + OC1CCCC(Br)O1: ΔH -23.4 kJ/mol
  broken: C-C in OC1CCCC(c2ccccc2)O1 422.8, Br-Br in BrBr 192.5
  formed: C-Br in Brc1ccccc1 343.3, C-Br in OC1CCCC(Br)O1 295.4